# Calculated enthalpies of isomers (gas phase, 298.15 K)

## C9H11NO (±0.2 kcal/mol)

isomer            relative enthalpy (kcal/mol)
O/N=C\CCc1ccccc1  0.2
O/N=C/CCc1ccccc1  0.0

## C8H6N6O3 (±0.3 kcal/mol)

isomer                         relative enthalpy (kcal/mol)
O=Cc1cc(N(/C=N/O)c2ncno2)ncn1  1.2
O=Cc1cc(N(/C=N\O)c2ncno2)ncn1  0.0

## C10H16F2O (±0.2 kcal/mol)

isomer                                          relative enthalpy (kcal/mol)
OCC[C@@H]1C[C@@H](F)[C@H]2C[C@@H](F)C[C@H]12    9.2
OCC[C@@H]1C[C@@H](F)[C@@H]2C[C@@H](F)C[C@@H]12  8.3
OCC[C@@H]1C[C@H](F)[C@@H]2C[C@H](F)C[C@H]12     1.9
OCC[C@@H]1C[C@@H](F)[C@@H]2C[C@H](F)C[C@H]12    0.0

## C8H10S (±0.4 kcal/mol)

isomer                         relative enthalpy (kcal/mol)
CS[C@H]1[C@@H]2C=CC=C[C@@H]21  38.4
CCc1cc2c(s1)CC2                37.7
Cc1cscc1C1CC1                  23.4
CC/C=C/c1cccs1                 15.3
CSc1cccc(C)c1                  1.8
C[C@@H](S)c1ccccc1             0.4
CCc1ccc(S)cc1                  0.0

## C10H7F2N9O2S (±0.3 kcal/mol)

isomer                                         relative enthalpy (kcal/mol)
CC(=O)c1nc(/C(=N\c2nnn[nH]2)NOC(F)F)nc2scnc12  3.0
CC(=O)c1nc(/C(=N/c2nnn[nH]2)NOC(F)F)nc2scnc12  0.0

## C11H12N2O2S (±0.7 kcal/mol)

isomer                                    relative enthalpy (kcal/mol)
C=C[C@@H](N/C=C\S)c1ccc([N+](=O)[O-])cc1  82.7
C=C[C@@H](S/C=C/c1ccc(N)cc1)[N+](=O)[O-]  78.7
C=C[C@@H](S/C=C\N)c1ccc([N+](=O)[O-])cc1  77.4
C[S@@](=O)CC(=O)NCc1ccc(C#N)cc1           0.0